# Calculated reaction enthalpies from bond strengths (isolated molecules, 298.15 K, bond dissociation enthalpies in kcal/mol, ±0.6 kcal/mol)

CN(C)c1c(F)cccc1[N+](=O)[O-] + CCl (chloromethane) -> CN(C)C (trimethylamine) + O=[N+]([O-])c1cccc(F)c1Cl; broken N-C in CN(C)c1c(F)cccc1[N+](=O)[O-] 92.5, C-Cl in CCl (chloromethane) 83.6; formed N-C in CN(C)C (trimethylamine) 78.8, C-Cl in O=[N+]([O-])c1cccc(F)c1Cl 92.9; ΔH 176.1 - 171.7 = 4.4 kcal/mol